**Acidities (computed, isolated molecules, 298.15 K, ±0.02 eV)**

CC(=O)C1CSCS1:

{"ion_formed": "CC(=O)[C-]1CSCS1", "atom": "C", "deprotonation_enthalpy_ev": 15.154}
{"ion_formed": "[CH2-]C(=O)C1CSCS1", "atom": "C", "deprotonation_enthalpy_ev": 15.524}

CC(=O)OC1CSCS1:

{"ion_formed": "[CH2-]C(=O)OC1CSCS1", "atom": "C", "deprotonation_enthalpy_ev": 15.707}